**Proton affinities (calculated, gas phase, 298.15 K, machine-learned potential, ±0.4 kcal/mol)**

OC1CCCS1:

ion formed,atom,proton affinity (kcal/mol)
OC1CCC[SH+]1,S,200.9

OC1CCCSCC1:

ion formed,atom,proton affinity (kcal/mol)
OC1CCC[SH+]CC1,S,207.6
[OH2+]C1CCCSCC1,O,206.1

OC1CCNN1:

ion formed,atom,proton affinity (kcal/mol)
OC1CC[NH2+]N1,N,219.6
OC1CCN[NH2+]1,N,215.6

OC1CNCSC1:

ion formed,atom,proton affinity (kcal/mol)
OC1C[NH2+]CSC1,N,220.3
OC1CNC[SH+]C1,S,202.4
[OH2+]C1CNCSC1,O,196.6

OC1COCSC1:

ion formed,atom,proton affinity (kcal/mol)
OC1COC[SH+]C1,S,199.9
OC1C[OH+]CSC1,O,193.0
[OH2+]C1COCSC1,O,192.8

OC1CSC1Cl:

ion formed,atom,proton affinity (kcal/mol)
OC1C[SH+]C1Cl,S,189.4
[OH2+]C1CSC1Cl,O,181.0

OC1NCCCS1:

ion formed,atom,proton affinity (kcal/mol)
OC1[NH2+]CCCS1,N,220.2

OC1NCCO1:

ion formed,atom,proton affinity (kcal/mol)
OC1[NH2+]CCO1,N,216.8

OCC(F)c1ncsn1:

ion formed,atom,proton affinity (kcal/mol)
OCC(F)c1nsc[nH+]1,N,212.3

OCC1CC(B(O)O)C1:

ion formed,atom,proton affinity (kcal/mol)
OB(O)C1CC(C[OH2+])C1,O,208.2

OCC1CC(F)CCN1:

ion formed,atom,proton affinity (kcal/mol)
OCC1CC(F)CC[NH2+]1,N,228.8

OCC1CC2CC2C1:

ion formed,atom,proton affinity (kcal/mol)
[OH2+]CC1CC2CC2C1,O,189.8